## Conformers (calculated, gas phase, atoms numbered as in the SMILES, hydrogens last, machine-learned potential, ±0.4 kJ/mol)

### CC(C)[C@]1(Cl)[C@H](C(F)(F)F)C[C@@H]1[C@@H](O)[C@H]1NCCCS1

| conformer | shape | relative energy (kJ/mol) |
| --- | --- | --- |
| 1 | C1-C2-C4-Cl5 -65°; C4-C6-C7-F8 -168°; C11-C12-C13-O14 -45°; C12-C13-O14-H33 92°; C12-C13-C15-N16 -72°; C13 on C15 equatorial; hydrogen bond O14-H···N16 2.13 Å | 0.0 |
| 2 | C1-C2-C4-Cl5 -65°; C4-C6-C7-F8 -51°; C11-C12-C13-O14 -37°; C12-C13-O14-H33 -163°; C12-C13-C15-N16 -174°; C13 on C15 equatorial | 10.0 |
| 3 | C1-C2-C4-Cl5 -180°; C4-C6-C7-F8 47°; C11-C12-C13-O14 47°; C12-C13-O14-H33 76°; C12-C13-C15-N16 170°; C13 on C15 equatorial | 14.4 |
| 4 | C1-C2-C4-Cl5 -55°; C4-C6-C7-F8 -59°; C11-C12-C13-O14 21°; C12-C13-O14-H33 89°; C12-C13-C15-N16 -71°; C13 on C15 equatorial; hydrogen bond O14-H···N16 2.08 Å | 16.4 |
| 5 | C1-C2-C4-Cl5 60°; C4-C6-C7-F8 61°; C11-C12-C13-O14 57°; C12-C13-O14-H33 76°; C12-C13-C15-N16 -48°; C13 on C15 equatorial | 16.9 |

### CC(C)[C@]1(Cl)[C@@H]([C@H](O)[C@H]2NCCCS2)C[C@@H]1C(F)(F)F

| conformer | shape | relative energy (kJ/mol) |
| --- | --- | --- |
| 1 | C1-C2-C4-Cl5 67°; C4-C6-C7-O8 51°; C6-C7-O8-H30 -153°; C6-C7-C9-N10 170°; C15-C16-C17-F18 -177°; C7 on C9 equatorial; hydrogen bond O8-H···N10 2.08 Å | 0.0 |
| 2 | C1-C2-C4-Cl5 -53°; C4-C6-C7-O8 -60°; C6-C7-O8-H30 -161°; C6-C7-C9-N10 173°; C15-C16-C17-F18 -172°; C7 on C9 equatorial; hydrogen bond O8-H···N10 2.07 Å | 0.2 |
| 3 | C1-C2-C4-Cl5 -55°; C4-C6-C7-O8 64°; C6-C7-O8-H30 -148°; C6-C7-C9-N10 166°; C15-C16-C17-F18 -50°; C7 on C9 equatorial; hydrogen bond O8-H···N10 2.03 Å | 12.6 |
| 4 | C1-C2-C4-Cl5 36°; C4-C6-C7-O8 -60°; C6-C7-O8-H30 -159°; C6-C7-C9-N10 171°; C15-C16-C17-F18 78°; C7 on C9 equatorial; hydrogen bond O8-H···N10 2.09 Å | 13.0 |
| 5 | C1-C2-C4-Cl5 -53°; C4-C6-C7-O8 -59°; C6-C7-O8-H30 72°; C6-C7-C9-N10 69°; C15-C16-C17-F18 -49° | 16.7 |

### CC(C)[C@]1(Cl)CC[C@@H](C#N)c2nnoc21

| conformer | shape | relative energy (kJ/mol) |
| --- | --- | --- |
| 1 | C1-C2-C4-Cl5 -171° | 0.0 |
| 2 | C1-C2-C4-Cl5 -53° | 4.8 |
| 3 | C1-C2-C4-Cl5 -50° | 4.9 |
| 4 | C1-C2-C4-Cl5 66° | 7.1 |
| 5 | C1-C2-C4-Cl5 -175° | 9.7 |